Distorted molecules, computed positions (Å) and forces (eV/Å, ±0.009). Atoms in the order of the SMILES, hydrogens last

# N[C@H](CF)Cc1ccc(Cl)cc1

Energy above the relaxed shape: 0.362 eV

| atom | x (Å) | y (Å) | z (Å) | Fx (eV/Å) | Fy (eV/Å) | Fz (eV/Å) |
| --- | --- | --- | --- | --- | --- | --- |
| N1 | -0.809 | 1.105 | 1.665 | -1.530 | 1.450 | 1.085 |
| C2 | -1.414 | 1.029 | 0.340 | 1.650 | 1.980 | -0.591 |
| C3 | -2.877 | 1.367 | 0.403 | 0.831 | -0.188 | 0.645 |
| F4 | -3.034 | 2.625 | 0.922 | -0.052 | 0.882 | 0.134 |
| C5 | -1.191 | -0.339 | -0.225 | -0.261 | 0.209 | -2.908 |
| C6 | 0.259 | -0.677 | -0.421 | 0.501 | -0.519 | 1.132 |
| C7 | 0.989 | -0.241 | -1.494 | 1.102 | 0.444 | -1.012 |
| C8 | 2.385 | -0.531 | -1.617 | -1.712 | 0.426 | 0.014 |
| C9 | 2.992 | -1.270 | -0.632 | -0.028 | -0.134 | 0.294 |
| Cl10 | 4.671 | -1.586 | -0.804 | 0.467 | -0.212 | 0.109 |
| C11 | 2.293 | -1.740 | 0.488 | 0.032 | 0.559 | -0.501 |
| C12 | 0.951 | -1.408 | 0.574 | -0.638 | -0.421 | 0.172 |
| H13 | 0.183 | 0.986 | 1.637 | 0.479 | 0.035 | -0.155 |
| H14 | -1.022 | 2.052 | 2.084 | 0.494 | -1.566 | -0.665 |
| H15 | -0.900 | 1.828 | -0.328 | -0.889 | -1.223 | 0.500 |
| H16 | -3.309 | 1.350 | -0.574 | -0.423 | -0.166 | -0.570 |
| H17 | -3.346 | 0.710 | 1.109 | -0.508 | -0.612 | 0.088 |
| H18 | -1.651 | -1.062 | 0.390 | -0.550 | -0.869 | 0.870 |
| H19 | -1.718 | -0.398 | -1.249 | 0.729 | 0.081 | 1.388 |
| H20 | 0.486 | 0.372 | -2.251 | 0.337 | -0.283 | 0.127 |
| H21 | 2.956 | -0.174 | -2.458 | -0.020 | 0.017 | -0.054 |
| H22 | 2.816 | -2.290 | 1.260 | -0.162 | -0.010 | -0.083 |
| H23 | 0.370 | -1.777 | 1.415 | 0.153 | 0.123 | -0.022 |

Bond to hydrogen, length, relaxed length, force on H away from its neighbour:
N1–H13 1.000 1.012 0.476
N1–H14 1.057 1.012 -1.766
C2–H15 1.161 1.098 -1.522
C3–H16 1.068 1.089 0.695
C3–H17 1.072 1.090 0.655
C5–H18 1.055 1.090 1.343
C5–H19 1.153 1.093 -1.570
C7–H20 1.096 1.082 -0.401
C8–H21 1.077 1.081 0.037
C11–H22 1.083 1.081 -0.132
C12–H23 1.087 1.083 -0.141

# OCCOB(O)O

Energy above the relaxed shape: 2.839 eV

| atom | x (Å) | y (Å) | z (Å) | Fx (eV/Å) | Fy (eV/Å) | Fz (eV/Å) |
| --- | --- | --- | --- | --- | --- | --- |
| O1 | 0.428 | 0.184 | -1.739 | 2.561 | -0.562 | 0.556 |
| C2 | 1.546 | 0.302 | -0.607 | -4.173 | 6.151 | -5.386 |
| C3 | 0.790 | 0.611 | 0.524 | 0.172 | 7.324 | 6.832 |
| O4 | 0.062 | -0.269 | 1.238 | -2.151 | -2.846 | -0.832 |
| B5 | -1.203 | -0.566 | 0.800 | -2.421 | -2.640 | 3.470 |
| O6 | -2.005 | -1.397 | 1.742 | 7.946 | 3.119 | 2.077 |
| O7 | -1.958 | -0.233 | -0.268 | 1.474 | 0.899 | -0.893 |
| H8 | 0.902 | -0.307 | -2.445 | -0.815 | 0.501 | 0.515 |
| H9 | 2.223 | 1.102 | -0.980 | -0.445 | -0.641 | 0.741 |
| H10 | 1.918 | -0.556 | -0.538 | 3.522 | -7.022 | 0.398 |
| H11 | 1.569 | 0.919 | 1.433 | -1.099 | -0.211 | -2.541 |
| H12 | 0.082 | 1.637 | 0.543 | 2.148 | -2.207 | -1.087 |
| H13 | -2.687 | -1.555 | 1.243 | -6.284 | -1.664 | -3.803 |
| H14 | -1.376 | 0.164 | -0.945 | -0.435 | -0.202 | -0.047 |

Bond to hydrogen, length, relaxed length, force on H away from its neighbour:
O1–H8 0.982 0.957 -1.014
C2–H9 1.112 1.093 -0.980
C2–H10 0.938 1.091 7.852
C3–H11 1.236 1.088 -2.614
C3–H12 1.247 1.094 -3.053
O6–H13 0.860 0.958 7.498
O7–H14 0.977 0.965 -0.309

# Nc1ccc(CC(=O)OC(F)(F)F)cc1

Energy above the relaxed shape: 0.572 eV

| atom | x (Å) | y (Å) | z (Å) | Fx (eV/Å) | Fy (eV/Å) | Fz (eV/Å) |
| --- | --- | --- | --- | --- | --- | --- |
| N1 | -1.025 | -3.801 | -0.884 | 1.920 | 1.076 | -0.498 |
| C2 | -0.407 | -2.590 | -0.541 | 0.228 | -0.019 | -0.388 |
| C3 | -0.435 | -2.121 | 0.744 | 0.556 | 0.782 | 1.966 |
| C4 | 0.263 | -0.950 | 1.170 | -0.508 | -0.845 | -1.706 |
| C5 | 0.933 | -0.235 | 0.197 | 0.479 | 1.172 | -0.291 |
| C6 | 1.631 | 1.120 | 0.539 | -2.578 | -1.308 | 0.336 |
| C7 | 0.757 | 2.276 | 0.071 | 1.260 | -2.556 | 2.431 |
| O8 | 0.896 | 2.925 | -0.882 | 0.166 | 1.625 | -2.421 |
| O9 | -0.238 | 2.424 | 0.989 | -1.768 | 1.557 | -0.249 |
| C10 | -1.175 | 3.407 | 0.641 | -2.267 | -1.190 | 2.308 |
| F11 | -1.845 | 3.148 | -0.451 | 0.372 | -0.306 | -0.619 |
| F12 | -0.698 | 4.607 | 0.590 | 0.578 | 0.525 | 0.076 |
| F13 | -2.152 | 3.376 | 1.649 | 1.862 | 0.027 | -1.112 |
| C14 | 0.922 | -0.690 | -1.149 | 1.133 | 2.045 | 0.926 |
| C15 | 0.314 | -1.835 | -1.493 | -1.207 | -1.722 | -1.000 |
| H16 | -1.237 | -3.844 | -1.851 | -0.415 | -0.281 | -0.566 |
| H17 | -1.747 | -4.053 | -0.285 | -1.404 | -0.533 | 0.871 |
| H18 | -0.925 | -2.674 | 1.532 | -0.253 | -0.214 | -0.120 |
| H19 | 0.222 | -0.597 | 2.182 | -0.051 | -0.086 | 0.292 |
| H20 | 1.752 | 1.121 | 1.613 | 0.056 | 0.358 | 0.194 |
| H21 | 2.546 | 1.169 | 0.068 | 1.948 | 0.236 | -1.020 |
| H22 | 1.422 | -0.056 | -1.893 | -0.216 | -0.442 | 0.239 |
| H23 | 0.302 | -2.166 | -2.536 | 0.105 | 0.097 | 0.347 |

Bond to hydrogen, length, relaxed length, force on H away from its neighbour:
N1–H16 0.991 1.006 0.653
N1–H17 0.971 1.005 1.719
C3–H18 1.080 1.082 0.137
C4–H19 1.073 1.081 0.249
C6–H20 1.081 1.088 0.199
C6–H21 1.030 1.088 2.208
C14–H22 1.098 1.082 -0.516
C15–H23 1.094 1.082 -0.361

# Cc1ccc(CC(=O)O/N=C/C(C)C)cc1

Energy above the relaxed shape: 2.476 eV

| atom | x (Å) | y (Å) | z (Å) | Fx (eV/Å) | Fy (eV/Å) | Fz (eV/Å) |
| --- | --- | --- | --- | --- | --- | --- |
| C1 | 4.364 | -0.308 | 0.543 | 2.564 | 2.256 | -2.352 |
| C2 | 2.997 | -0.094 | 1.018 | 0.313 | 4.237 | -3.895 |
| C3 | 2.507 | -0.719 | 2.031 | -0.309 | -5.501 | 4.973 |
| C4 | 1.232 | -0.514 | 2.532 | -1.402 | -1.538 | 1.695 |
| C5 | 0.452 | 0.440 | 1.949 | -1.683 | 1.187 | 1.019 |
| C6 | -0.902 | 0.774 | 2.523 | -2.694 | -1.288 | -1.896 |
| C7 | -1.841 | -0.495 | 2.380 | 2.074 | 2.425 | -0.043 |
| O8 | -2.120 | -1.176 | 3.284 | -0.801 | -1.820 | 2.695 |
| O9 | -2.265 | -0.882 | 1.184 | -0.884 | -1.183 | -0.960 |
| N10 | -2.012 | 0.028 | 0.222 | 0.046 | 0.175 | -6.286 |
| C11 | -2.203 | -0.502 | -1.065 | 0.711 | 0.119 | 8.142 |
| C12 | -1.873 | 0.250 | -2.224 | -1.000 | 1.021 | -2.031 |
| C13 | -3.237 | 0.294 | -3.083 | 1.804 | 1.409 | 2.214 |
| C14 | -0.749 | -0.451 | -3.016 | -1.689 | 0.273 | -1.019 |
| C15 | 0.927 | 1.229 | 0.908 | 1.219 | -2.679 | 1.733 |
| C16 | 2.159 | 0.954 | 0.466 | 3.263 | 0.695 | -2.302 |
| H17 | 4.691 | -1.319 | 0.681 | 0.193 | -0.539 | 0.010 |
| H18 | 5.135 | 0.380 | 1.059 | -1.252 | -1.044 | -0.457 |
| H19 | 4.532 | 0.002 | -0.602 | -0.641 | -0.895 | 2.370 |
| H20 | 3.077 | -1.606 | 2.536 | -0.756 | 1.795 | -1.023 |
| H21 | 0.793 | -1.208 | 3.372 | 1.003 | 1.613 | -1.665 |
| H22 | -0.936 | 0.938 | 3.570 | 0.331 | 0.319 | 0.852 |
| H23 | -1.509 | 1.550 | 1.972 | 1.325 | -0.366 | 0.570 |
| H24 | -2.500 | -1.553 | -0.950 | -0.011 | 0.241 | -1.043 |
| H25 | -1.529 | 1.293 | -1.957 | -0.568 | -1.121 | -0.150 |
| H26 | -3.541 | -0.678 | -3.306 | -0.381 | -1.538 | -0.581 |
| H27 | -4.027 | 0.786 | -2.513 | 0.137 | 0.002 | -0.013 |
| H28 | -3.002 | 0.871 | -3.927 | -0.070 | 0.576 | -1.455 |
| H29 | -0.624 | 0.108 | -3.966 | 0.352 | -0.432 | 0.578 |
| H30 | -1.011 | -1.489 | -3.253 | -0.155 | 0.250 | -0.053 |
| H31 | 0.114 | -0.500 | -2.417 | 1.343 | 0.240 | 0.488 |
| H32 | 0.356 | 1.937 | 0.490 | -1.985 | 2.514 | -1.353 |
| H33 | 2.565 | 1.643 | -0.365 | -0.397 | -1.405 | 1.239 |

Bond to hydrogen, length, relaxed length, force on H away from its neighbour:
C1–H17 1.071 1.089 0.569
C1–H18 1.155 1.091 -1.662
C1–H19 1.198 1.089 -2.587
C3–H20 1.169 1.083 -2.172
C4–H21 1.175 1.084 -2.518
C6–H22 1.060 1.088 0.880
C6–H23 1.129 1.087 -1.242
C11–H24 1.098 1.089 -0.337
C12–H25 1.130 1.092 -1.243
C13–H26 1.043 1.091 1.669
C13–H27 1.091 1.089 -0.105
C13–H28 1.049 1.090 1.472
C14–H29 1.109 1.089 -0.673
C14–H30 1.096 1.091 -0.188
C14–H31 1.052 1.089 1.369
C15–H32 1.001 1.081 3.475
C16–H33 1.153 1.083 -1.872